Tautomeric equilibria (computed, isolated molecules, 298.15 K, from a machine-learned potential, ±0.5 kcal/mol)

{"tautomer_a": "COCOC(=O)NCN(C)C", "tautomer_b": "COCOC(O)=NCN(C)C", "delta_h_a_to_b_kcal_per_mol": 16.8, "delta_g_a_to_b_kcal_per_mol": 17.5}